Calculated isomers (gas phase, 298.15 K)

**C9H8F2N2 (±0.6 kcal/mol)**

isomer: enthalpy above the lowest of these (kcal/mol)
- N#C[C@H](Cc1ccncc1)C(F)F: 6.1
- N#Cc1ccccc1CNC(F)F: 0.0
- CNc1ccc(C#N)cc1C(F)F: 2.4

**C11H20O2 (±0.2 kcal/mol)**

- C=C[C@H](OC/C=C\CCO)C(C)C: 2.2
- C=C[C@H](OC/C=C/CCO)C(C)C: 0.0

**C12H22O (±0.2 kcal/mol)**

- C=C[C@H](C[C@@H](C=C)C(C)(C)C)OC: 0.0
- C=C[C@@H](C[C@@H](C=C)C(C)(C)C)OC: 1.1

**C10H17F3N2O3S (±0.3 kcal/mol)**

- CS(=O)(=O)[C@H]1C[C@H]2[C@@H](CCN1)CN[C@@H]2OC(F)(F)F: 1.4
- CS(=O)(=O)[C@H]1C[C@H]2[C@H](CCN1)CN[C@@H]2OC(F)(F)F: 2.8
- CS(=O)(=O)[C@H]1C[C@H]2[C@H](CCN1)CN[C@H]2OC(F)(F)F: 0.0
- CS(=O)(=O)[C@H]1C[C@H]2[C@@H](CCN1)CN[C@H]2OC(F)(F)F: 0.8

**C6H10N2O3 (±0.5 kcal/mol)**

- O=CN1CCN(C(=O)O)CC1: 9.9
- CC(=O)NCC(=O)NCC=O: 16.4
- CC(=O)CNC(=O)NCC=O: 22.5
- NC(=O)[C@H]1CC(=O)N(CO)C1: 8.4
- CC(=O)NCC(=O)NC(C)=O: 0.0
- CC(=O)N[C@H](C[C@H]1CO1)N=O: 98.9

**C6H12OSi (±0.18 kcal/mol)**

- OC/C(=C/[SiH3])C1CC1: 0.8
- OC/C(=C\[SiH3])C1CC1: 0.0

**C8H8FNO (±0.5 kcal/mol)**

- FC[C@H]1O[C@@H]1c1ccncc1: 20.9
- Nc1ccc([C@H]2O[C@@H]2F)cc1: 8.2
- N=C(CF)Oc1ccccc1: 0.0

**C4H7NSi (±0.3 kcal/mol)**

- C=C[SiH2]CC#N: 0.0
- C#CCC(=N)[SiH3]: 42.7